## Proton affinities, calculated (isolated molecules, 298.15 K, ±1.9 kJ/mol)

### ONCc1cnon1

ion formed	atom	proton affinity (kJ/mol)
O[NH2+]Cc1cnon1	N	850
ONCc1cno[nH+]1	N	822
ONCc1c[nH+]on1	N	802

### ONCc1cocn1

ion formed	atom	proton affinity (kJ/mol)
ONCc1coc[nH+]1	N	909
O[NH2+]Cc1cocn1	N	904